## Electron affinities of radicals, computed (gas phase, 298.15 K, from a machine-learned potential, ±0.5 kcal/mol)

| radical | anion | electron affinity (kcal/mol) |
| --- | --- | --- |
| C=COCC(=C)[CH]C(=O)O | C=COCC(=C)[CH-]C(=O)O | 47.4 |
| C=COCC(=C)CC([O])=O | C=COCC(=C)CC(=O)[O-] | 86.1 |